Conformers (calculated, gas phase, atoms numbered as in the SMILES, hydrogens last, ±0.4 kJ/mol)

**CNC(=O)OCC(N)=O**

| conformer | shape | relative energy (kJ/mol) |
| --- | --- | --- |
| 1 | C1-N2-C3-O4 7°; N2-C3-O5-C6 -173°; C3-O5-C6-C7 -88°; O5-C6-C7-N8 57°; C6-C7-N8-H16 175°; hydrogen bond N8-H···O4 2.03 Å | 0.00 |
| 2 | C1-N2-C3-O4 4°; N2-C3-O5-C6 175°; C3-O5-C6-C7 88°; O5-C6-C7-N8 -55°; C6-C7-N8-H16 -12°; hydrogen bond N8-H···O4 2.03 Å | 0.08 |
| 3 | C1-N2-C3-O4 176°; N2-C3-O5-C6 177°; C3-O5-C6-C7 87°; O5-C6-C7-N8 -58°; C6-C7-N8-H16 -176°; hydrogen bond N8-H···O4 2.03 Å | 4.41 |
| 4 | C1-N2-C3-O4 9°; N2-C3-O5-C6 180°; C3-O5-C6-C7 171°; O5-C6-C7-N8 -7°; C6-C7-N8-H16 0° | 4.65 |
| 5 | C1-N2-C3-O4 -5°; N2-C3-O5-C6 176°; C3-O5-C6-C7 142°; O5-C6-C7-N8 -9°; C6-C7-N8-H16 5° | 5.40 |

**COc1ccc(/C(CC(F)(F)F)=N/O)cc1**

| conformer | shape | relative energy (kJ/mol) |
| --- | --- | --- |
| 1 | C1-O2-C3-C4 179°; C5-C6-C7-C8 176°; C6-C7-C8-C9 89°; C7-C8-C9-F10 175°; C7-N13-O14-H24 -179° | 0.00 |
| 2 | C1-O2-C3-C4 180°; C5-C6-C7-C8 168°; C6-C7-C8-C9 93°; C7-C8-C9-F10 177°; C7-N13-O14-H24 -180° | 0.02 |
| 3 | C1-O2-C3-C4 0°; C5-C6-C7-C8 167°; C6-C7-C8-C9 94°; C7-C8-C9-F10 -64°; C7-N13-O14-H24 -180° | 1.07 |
| 4 | C1-O2-C3-C4 -179°; C5-C6-C7-C8 19°; C6-C7-C8-C9 80°; C7-C8-C9-F10 57°; C7-N13-O14-H24 -179° | 1.27 |

**CO[C@@H](N)NC(=O)c1ccccc1**

| conformer | shape | relative energy (kJ/mol) |
| --- | --- | --- |
| 1 | C1-O2-C3-N4 67°; O2-C3-N4-H18 69°; O2-C3-N5-C6 168°; C3-N5-C6-O7 6°; N5-C6-C8-C9 160° | 0.00 |
| 2 | C1-O2-C3-N4 173°; O2-C3-N4-H18 -49°; O2-C3-N5-C6 101°; C3-N5-C6-O7 0°; N5-C6-C8-C9 -23° | 3.15 |
| 3 | C1-O2-C3-N4 174°; O2-C3-N4-H18 -167°; O2-C3-N5-C6 107°; C3-N5-C6-O7 1°; N5-C6-C8-C9 -158° | 3.40 |
| 4 | C1-O2-C3-N4 174°; O2-C3-N4-H18 -69°; O2-C3-N5-C6 101°; C3-N5-C6-O7 -7°; N5-C6-C8-C9 153° | 5.86 |
| 5 | C1-O2-C3-N4 -45°; O2-C3-N4-H18 83°; O2-C3-N5-C6 165°; C3-N5-C6-O7 10°; N5-C6-C8-C9 -20° | 13.30 |

**C=C(Cl)/C=C/C(N)=O**

| conformer | shape | relative energy (kJ/mol) |
| --- | --- | --- |
| 1 | C1-C2-C4-C5 180°; C4-C5-C6-N7 180°; C5-C6-N7-H13 1° | 0.00 |
| 2 | C1-C2-C4-C5 178°; C4-C5-C6-N7 -25°; C5-C6-N7-H13 -173° | 9.59 |
| 3 | C1-C2-C4-C5 -37°; C4-C5-C6-N7 179°; C5-C6-N7-H13 -176° | 15.29 |
| 4 | C1-C2-C4-C5 -35°; C4-C5-C6-N7 25°; C5-C6-N7-H13 173° | 19.51 |
| 5 | C1-C2-C4-C5 35°; C4-C5-C6-N7 22°; C5-C6-N7-H13 23° | 20.55 |

**C=C(Cl)/C=C\C(N)=O**

| conformer | shape | relative energy (kJ/mol) |
| --- | --- | --- |
| 1 | C1-C2-C4-C5 44°; C4-C5-C6-N7 67°; C5-C6-N7-H13 -12° | 0.00 |
| 2 | C1-C2-C4-C5 -39°; C4-C5-C6-N7 -145°; C5-C6-N7-H13 173° | 2.65 |
| 3 | C1-C2-C4-C5 178°; C4-C5-C6-N7 -84°; C5-C6-N7-H13 23° | 4.42 |

**COC(=O)N(C(=O)CBr)c1ccccc1[N+](=O)[O-]**

| conformer | shape | relative energy (kJ/mol) |
| --- | --- | --- |
| 1 | C1-O2-C3-O4 5°; O2-C3-N5-C6 -178°; C3-N5-C6-O7 -163°; N5-C6-C8-Br9 68°; C3-N5-C10-C11 -100° | 0.00 |
| 2 | C1-O2-C3-O4 -4°; O2-C3-N5-C6 -179°; C3-N5-C6-O7 163°; N5-C6-C8-Br9 -68°; C3-N5-C10-C11 120° | 0.81 |
| 3 | C1-O2-C3-O4 -4°; O2-C3-N5-C6 -173°; C3-N5-C6-O7 166°; N5-C6-C8-Br9 -171°; C3-N5-C10-C11 95° | 5.02 |
| 4 | C1-O2-C3-O4 2°; O2-C3-N5-C6 168°; C3-N5-C6-O7 -174°; N5-C6-C8-Br9 180°; C3-N5-C10-C11 -111° | 5.32 |